Computed bond strengths (gas phase, 298.15 K, from a machine-learned potential, ±2 kJ/mol)

**NC(=O)c1cccc(C=CCCl)c1**

bond	radicals formed	bond dissociation enthalpy (kJ/mol)
C-C	NC(=O)c1c[c]ccc1 + [CH]=CCCl	491.4
C-H	NC(=O)c1c[c]cc(C=CCCl)c1 + hydrogen atom, [H]	472.5
C-H	NC(=O)c1cc[c]c(C=CCCl)c1 + hydrogen atom, [H]	470.2
C-H	NC(=O)c1[c]ccc(C=CCCl)c1 + hydrogen atom, [H]	465.5
N-H	[NH]C(=O)c1cccc(C=CCCl)c1 + hydrogen atom, [H]	462.4
C-H	NC(=O)c1[c]c(C=CCCl)ccc1 + hydrogen atom, [H]	459.6
C-H	NC(=O)c1cccc(C=[C]CCl)c1 + hydrogen atom, [H]	453.6
C-H	NC(=O)c1cccc([C]=CCCl)c1 + hydrogen atom, [H]	438.0
C-C	N[C]=O + ClCC=Cc1c[c]ccc1	420.9
C-C	[CH]=Cc1cccc(C(N)=O)c1 + [CH2]Cl	415.6
C-N	amino radical, [NH2] + O=[C]c1cccc(C=CCCl)c1	411.0
C-H	NC(=O)c1cccc(C=C[CH]Cl)c1 + hydrogen atom, [H]	335.0
C-Cl	[CH2]C=Cc1cccc(C(N)=O)c1 + chlorine atom, [Cl]	272.2

**NCNc1cccc(CN)c1**

bond	radicals formed	bond dissociation enthalpy (kJ/mol)
C-H	NCNc1cc[c]c(CN)c1 + hydrogen atom, [H]	475.3
C-H	NCNc1[c]ccc(CN)c1 + hydrogen atom, [H]	470.8
C-H	NCNc1c[c]cc(CN)c1 + hydrogen atom, [H]	469.7
C-H	NCNc1[c]c(CN)ccc1 + hydrogen atom, [H]	469.1
N-H	[NH]CNc1cccc(CN)c1 + hydrogen atom, [H]	425.8
N-H	[NH]Cc1cccc(NCN)c1 + hydrogen atom, [H]	420.5
C-N	[NH]CN + NCc1c[c]ccc1	420.4
C-C	NCNc1c[c]ccc1 + [CH2]N	398.0
C-H	N[CH]Nc1cccc(CN)c1 + hydrogen atom, [H]	379.5
N-H	NC[N]c1cccc(CN)c1 + hydrogen atom, [H]	371.0
C-H	N[CH]c1cccc(NCN)c1 + hydrogen atom, [H]	335.9
C-N	amino radical, [NH2] + [CH2]Nc1cccc(CN)c1	334.9
C-N	[CH2]c1cccc(NCN)c1 + amino radical, [NH2]	306.5
C-N	[CH2]N + [NH]c1cccc(CN)c1	288.7

**CC(=O)CCC(=O)C(=O)CS**

bond	radicals formed	bond dissociation enthalpy (kJ/mol)
C-H	[CH2]C(=O)CCC(=O)C(=O)CS + hydrogen atom, [H]	404.1
C-H	CC(=O)[CH]CC(=O)C(=O)CS + hydrogen atom, [H]	390.9
C-H	CC(=O)C[CH]C(=O)C(=O)CS + hydrogen atom, [H]	387.0
S-H	CC(=O)CCC(=O)C(=O)C[S] + hydrogen atom, [H]	368.9
C-C	[CH2]CC(C)=O + O=[C]C(=O)CS	365.4
C-C	methyl radical, [CH3] + O=[C]CCC(=O)C(=O)CS	360.9
C-C	acetyl radical, C[C]=O + [CH2]CC(=O)C(=O)CS	357.0
C-H	CC(=O)CCC(=O)C(=O)[CH]S + hydrogen atom, [H]	333.5
C-C	[CH2]C(C)=O + [CH2]C(=O)C(=O)CS	331.2
C-C	CC(=O)CCC(=O)[C]=O + [CH2]S	324.3
C-C	CC(=O)CC[C]=O + O=[C]CS	314.8
C-S	[CH2]C(=O)C(=O)CCC(C)=O + sulfanyl radical, [SH]	280.4